Reaction energies, calculated (gas phase, 298.15 K, ±0.02 eV)

reaction: type; reaction enthalpy (eV); Gibbs energy of reaction (eV)
COC(=O)C=CN + methane, C = C=CN + methyl acetate, COC(C)=O: exchange of groups with methane; 0.545; 0.435
COC(=O)C=CN + water, O = COC(=O)CC(N)O: addition of water to the C=C bond; -0.201; 0.310
COC(=O)C=CN + hydrogen chloride, Cl = COC(=O)CC(N)Cl: addition of hydrogen chloride to the C=C bond; -0.297; 0.186
COC(=O)C=CN + bromine, BrBr = COC(=O)C(Br)C(N)Br: addition of bromine to the C=C bond; -0.724; -0.218
COC(=O)C=CN + hydrogen chloride, Cl = COC(=O)C(Cl)CN: addition of hydrogen chloride to the C=C bond; 0.060; 0.526
COC(=O)C=CN + water, O = COC(=O)C(O)CN: addition of water to the C=C bond; 0.086; 0.589
COC(=O)C=CN + water, O = methanol, CO + NC=CC(=O)O: hydrolysis of the C(=O)-O bond; 0.190; 0.151